# Geometry and vibrations (computed, isolated molecules, Å, at the energy minimum)

## O=C(/C=C\C1CCC1)OCCc1ccccc1, C15H18O2

35
O=C(/C=C\C1CCC1)OCCc1ccccc1 C15H18O2
C -1.003 1.189 -0.763
H -3.483 0.213 -2.373
H 0.998 0.437 3.700
C -0.414 2.512 -0.427
O 1.932 2.183 2.261
C 2.031 -0.937 -0.305
H -0.741 -3.593 -0.667
C 0.917 1.956 1.645
H -2.365 -0.916 -1.576
H -0.676 3.315 -1.111
H -0.069 -2.812 1.570
H 2.678 -0.298 2.129
C 1.656 -1.380 -1.570
H -3.069 1.889 -0.556
C 1.417 -1.443 0.839
H 1.991 -1.729 2.889
H -2.755 0.479 0.480
C 0.655 -2.333 -1.706
H 2.802 -0.184 -0.203
C -1.319 0.879 -2.245
C 1.781 -0.910 2.198
H -0.430 0.374 -0.331
C -2.583 0.134 -1.768
C -2.508 0.958 -0.465
C 0.392 2.847 0.590
H 2.142 -0.974 -2.447
C 0.036 -2.847 -0.570
H 0.358 -2.676 -2.688
H 0.772 3.856 0.665
H -0.204 -0.700 3.040
C 0.657 -0.078 2.804
C 0.417 -2.406 0.691
H -1.583 1.790 -2.783
H -0.572 0.326 -2.811
O 0.143 0.879 1.866

Vibrational wavenumbers, cm⁻¹: 19, 34, 42, 62, 68, 86, 124, 144, 185, 194, 244, 297, 349, 359, 369, 410, 412, 456, 498, 571, 603, 618, 628, 693, 711, 725, 756, 777, 795, 804, 833, 855, 861, 907, 916, 936, 937, 962, 977, 984, 988, 1005, 1009, 1019, 1039, 1050, 1054, 1078, 1107, 1114, 1140, 1173, 1199, 1202, 1229, 1231, 1242, 1253, 1259, 1261, 1277, 1285, 1294, 1312, 1334, 1357, 1359, 1381, 1418, 1441, 1480, 1483, 1489, 1493, 1498, 1514, 1534, 1632, 1654, 1674, 1768, 3047, 3048, 3054, 3066, 3077, 3111, 3114, 3118, 3122, 3128, 3138, 3140, 3164, 3170, 3183, 3192, 3198, 3204
Zero-point energy: 187.0 kcal/mol
Entropy at 298.15 K (vibrations below 60 cm^-1 counted as 60): 531.5 J/(mol K)
Rotational constants (GHz): 0.531, 0.496, 0.323

## O=C(/C=C/C1CCC1)OCOC(F)(F)F, C9H11F3O3

26
O=C(/C=C/C1CCC1)OCOC(F)(F)F C9H11F3O3
H -0.493 3.989 0.104
H -0.638 -4.884 -0.916
C -0.463 0.094 0.240
H -2.426 -3.166 -1.337
C -0.316 -0.779 -0.760
C 0.674 -3.151 -1.155
H -0.780 4.072 1.883
H 1.404 -3.500 -0.428
F 2.915 4.277 2.414
H 1.194 -2.668 -1.983
C -0.267 1.533 0.004
F 1.021 5.008 3.136
H -1.411 -2.441 -2.600
F 1.444 2.909 3.193
C -0.474 -2.245 -0.638
C 1.624 4.015 2.471
O 0.010 2.061 -1.040
C -0.215 3.611 1.080
C -0.394 -4.138 -1.670
H -0.213 -4.636 -2.619
H -0.716 -0.212 1.245
H -0.739 -2.522 0.383
O -0.451 2.231 1.167
H -0.054 -0.387 -1.739
C -1.402 -2.970 -1.648
O 1.167 3.900 1.212

Vibrational wavenumbers, cm⁻¹: 18, 22, 37, 53, 81, 99, 109, 164, 172, 210, 268, 325, 351, 383, 417, 448, 505, 558, 610, 627, 656, 679, 720, 738, 790, 801, 862, 875, 912, 936, 941, 952, 992, 1016, 1043, 1064, 1090, 1108, 1154, 1175, 1206, 1208, 1211, 1241, 1260, 1260, 1267, 1273, 1285, 1304, 1321, 1330, 1358, 1397, 1460, 1483, 1492, 1517, 1518, 1704, 1801, 3059, 3060, 3069, 3072, 3121, 3123, 3126, 3138, 3146, 3199, 3201
Zero-point energy: 124.6 kcal/mol
Entropy at 298.15 K (vibrations below 60 cm^-1 counted as 60): 514.3 J/(mol K)
Rotational constants (GHz): 1.673, 0.186, 0.179

## O=C(/C=C\C1CCC1)OCOC(F)(F)F, C9H11F3O3

26
O=C(/C=C\C1CCC1)OCOC(F)(F)F C9H11F3O3
C 2.148 -2.680 -0.209
F 3.726 -3.787 -2.214
C -1.026 -0.947 -0.186
H -0.853 3.845 1.757
H 2.476 -2.355 0.771
O 1.128 -0.480 0.789
C 0.391 -1.174 0.139
F 2.000 -2.771 -2.975
C -1.888 1.931 1.964
C -1.640 2.785 0.014
H 2.233 -3.753 -0.342
O 2.982 -1.993 -1.127
H -1.525 -1.777 -0.663
C 3.148 -2.585 -2.324
H -2.737 0.210 -0.244
C -1.194 1.449 0.660
C -1.691 0.193 0.051
H -0.951 3.258 -0.682
H -2.927 1.599 1.994
H -0.118 1.426 0.800
H -2.614 2.677 -0.464
H -2.609 4.051 1.623
O 0.797 -2.362 -0.413
F 3.928 -1.814 -3.055
H -1.403 1.679 2.903
C -1.780 3.375 1.433

Vibrational wavenumbers, cm⁻¹: 15, 19, 23, 49, 65, 93, 122, 166, 203, 228, 259, 338, 360, 417, 435, 450, 518, 593, 611, 614, 657, 684, 721, 730, 795, 797, 838, 863, 900, 922, 941, 956, 988, 1019, 1041, 1065, 1090, 1102, 1151, 1164, 1187, 1207, 1208, 1235, 1258, 1268, 1271, 1271, 1290, 1293, 1321, 1350, 1359, 1451, 1469, 1483, 1492, 1516, 1517, 1689, 1797, 3054, 3057, 3073, 3116, 3120, 3124, 3125, 3134, 3148, 3196, 3206
Zero-point energy: 124.8 kcal/mol
Entropy at 298.15 K (vibrations below 60 cm^-1 counted as 60): 511.7 J/(mol K)
Rotational constants (GHz): 1.556, 0.211, 0.205

## O=C(/C=C/C1CCC1)OC[N+](=O)[O-], C8H11NO4

24
O=C(/C=C/C1CCC1)OC[N+](=O)[O-] C8H11NO4
C 0.330 0.309 -0.412
H 1.201 0.660 0.134
O -1.453 -1.618 5.430
H -1.530 0.540 4.103
H 2.526 -0.443 -1.821
H -1.665 -0.376 -0.179
N -1.385 -1.532 4.216
H -3.086 -0.356 3.938
H 1.099 0.215 -4.454
H 1.603 2.059 -2.056
C -2.046 -0.296 3.642
H 0.163 2.113 -3.093
H 1.528 -1.582 -2.747
H 2.681 0.846 -3.961
C 0.925 1.465 -2.669
C 0.445 0.215 -1.884
O -1.977 -0.289 2.261
H -0.480 -0.166 -2.319
C -0.762 -0.012 0.289
O 0.134 0.482 2.457
O -0.860 -2.321 3.459
C 1.708 0.520 -3.605
C 1.664 -0.536 -2.481
C -0.761 0.103 1.752

Vibrational wavenumbers, cm⁻¹: 26, 38, 51, 81, 88, 111, 159, 174, 263, 311, 333, 369, 385, 469, 564, 573, 632, 697, 719, 752, 790, 801, 872, 912, 917, 936, 940, 952, 993, 1015, 1043, 1101, 1109, 1138, 1179, 1207, 1212, 1242, 1259, 1260, 1269, 1285, 1304, 1306, 1328, 1382, 1397, 1415, 1474, 1483, 1493, 1518, 1641, 1703, 1807, 3061, 3061, 3069, 3073, 3123, 3124, 3127, 3140, 3148, 3202, 3204
Zero-point energy: 119.8 kcal/mol
Entropy at 298.15 K (vibrations below 60 cm^-1 counted as 60): 476.9 J/(mol K)
Rotational constants (GHz): 2.832, 0.265, 0.258